Distorted molecules, calculated positions (Å), displacements from the relaxed shape (Å), forces (meV/Å, ±9) and work on the way back, half of force times distance (meV). Atoms in the order of the SMILES, hydrogens last

C[Si](C)(C)CC(O)(O)CCO

atom,x (Å),y (Å),z (Å),dx (Å),dy (Å),dz (Å),Fx (meV/Å),Fy (meV/Å),Fz (meV/Å),work (meV)
C1,0.124,-1.659,2.013,0.000,0.000,0.000,-14,-2,-1,0
Si2,-1.228,-0.643,1.203,0.000,0.000,0.000,9,-18,13,0
C3,-2.253,-1.746,0.105,0.000,0.000,0.000,-11,-7,-4,0
C4,-2.315,0.084,2.541,0.000,0.000,0.000,8,10,-1,0
C5,-0.522,0.810,0.226,0.000,0.000,0.000,-9,26,-18,0
C6,0.724,0.540,-0.607,0.000,0.000,0.000,10,-78,-113,0
O7,1.876,0.452,0.217,0.000,0.000,0.000,1,14,-2,0
O8,0.509,-0.676,-1.281,0.000,0.000,0.000,-5,-35,25,0
C9,1.014,1.677,-1.586,0.000,0.000,0.000,-105,-5186,-3090,0
C10,2.331,1.536,-2.319,0.000,0.000,0.000,-43,-91,-55,0
O11,2.280,0.346,-3.116,0.000,0.000,0.000,62,-5,-15,0
H12,0.749,-2.154,1.267,0.000,0.000,0.000,-2,0,-2,0
H13,0.759,-1.057,2.666,0.000,0.000,0.000,6,10,3,0
H14,-0.321,-2.440,2.631,0.000,0.000,0.000,0,-1,1,0
H15,-1.635,-2.180,-0.679,0.000,0.000,0.000,0,2,2,0
H16,-2.709,-2.554,0.680,0.000,0.000,0.000,7,10,-8,0
H17,-3.057,-1.183,-0.373,0.000,0.000,0.000,4,-3,7,0
H18,-3.121,0.680,2.111,0.000,0.000,0.000,-2,3,0,0
H19,-2.771,-0.702,3.145,0.000,0.000,0.000,-5,-5,-1,0
H20,-1.745,0.731,3.210,0.000,0.000,0.000,1,-7,-1,0
H21,-1.321,1.154,-0.440,0.000,0.000,0.000,4,-10,3,0
H22,-0.303,1.636,0.906,0.000,0.000,0.000,2,5,11,0
H23,1.748,-0.302,0.798,0.000,0.000,0.000,-3,1,4,0
H24,1.164,-0.721,-1.991,0.000,0.000,0.000,-9,9,5,0
H25,1.032,2.502,-1.096,-0.002,-0.112,-0.067,105,5457,3262,415
H26,0.193,1.726,-2.302,0.000,0.000,0.000,16,-91,-36,0
H27,3.147,1.472,-1.600,0.000,0.000,0.000,0,-4,4,0
H28,2.488,2.404,-2.963,0.000,0.000,0.000,-1,-2,5,0
H29,3.163,0.154,-3.435,0.000,0.000,0.000,-28,0,2,0

Sum of the work: 415 meV. Energy above the relaxed shape: 366 meV

C=C[C@@H](OC#N)B(O)O

atom,x (Å),y (Å),z (Å),dx (Å),dy (Å),dz (Å),Fx (meV/Å),Fy (meV/Å),Fz (meV/Å),work (meV)
C1,0.466,1.359,2.098,-0.118,0.027,0.154,7044,-1972,-19168,1918
C2,0.247,0.256,1.028,0.043,-0.033,-0.179,-2489,2609,9377,936
C3,0.755,0.154,-0.334,0.126,0.054,-0.123,-12680,-14444,3172,1384
O4,1.346,-1.260,-0.493,0.009,-0.049,-0.144,-2029,-1393,1404,76
C5,0.455,-2.262,-0.069,-0.128,-0.035,0.086,8846,11785,-2948,899
N6,-0.114,-3.179,0.036,0.015,-0.044,0.043,-6051,-9082,1487,-186
B7,-0.579,0.187,-1.156,0.011,-0.057,0.084,-1014,1770,-3424,200
O8,-0.736,1.448,-1.705,0.026,-0.047,0.026,-683,-190,-20,5
O9,-1.483,-0.762,-1.615,-0.042,-0.018,-0.016,758,2922,497,46
H10,1.340,2.151,1.602,0.081,0.071,0.052,-2761,-1911,2104,125
H11,0.208,1.379,2.948,-0.012,-0.088,-0.003,-3910,94,11373,-2
H12,-0.567,-0.465,1.630,-0.088,-0.016,0.017,2111,1160,-2641,125
H13,1.324,0.778,-0.407,-0.087,-0.032,0.058,11928,11763,-2695,785
H14,-1.487,1.549,-2.325,0.052,-0.010,-0.033,623,-317,757,-5
H15,-1.243,-1.606,-1.354,0.044,0.005,-0.143,307,-2794,726,52

Sum of the work: 6357 meV. Energy above the relaxed shape: 6148 meV

COC(=O)CC=C=Cc1ccc(C(F)(F)F)cc1

atom,x (Å),y (Å),z (Å),dx (Å),dy (Å),dz (Å),Fx (meV/Å),Fy (meV/Å),Fz (meV/Å),work (meV)
C1,4.233,-2.414,-1.194,0.000,-0.022,0.018,1826,-290,-3030,24
O2,4.199,-1.006,-1.095,0.031,-0.045,0.060,434,2305,-279,54
C3,3.049,-0.386,-1.312,0.108,0.070,0.033,-6277,-2330,-2059,454
O4,1.935,-1.023,-1.546,-0.033,0.105,0.019,4637,1802,1097,-29
C5,2.964,1.182,-1.368,0.008,0.130,-0.150,-3744,-5034,8458,977
C6,1.674,1.670,-1.757,0.005,0.013,-0.056,-2871,2042,3590,94
C7,0.725,2.138,-0.852,-0.003,0.079,0.038,3167,-2160,-3200,151
C8,-0.278,2.356,-0.048,-0.042,-0.009,0.005,2719,5152,-1037,83
C9,-1.175,1.469,0.438,0.055,0.081,0.016,-3231,-5354,565,301
C10,-2.301,1.777,1.110,-0.032,-0.038,-0.140,-2708,4599,4691,372
C11,-3.287,0.919,1.709,-0.071,0.002,-0.012,667,6413,207,19
C12,-3.167,-0.282,1.364,-0.036,0.140,0.001,-119,-12127,-1822,848
C13,-4.124,-1.389,1.867,-0.001,0.008,-0.051,5150,2672,2485,55
F14,-5.207,-0.813,2.086,0.138,0.048,0.063,-5142,265,473,334
F15,-3.659,-1.752,3.213,0.119,0.053,0.063,-725,-521,-2580,138
F16,-4.147,-2.388,1.045,0.085,0.107,-0.119,-987,-1325,448,139
C17,-2.228,-0.954,0.569,-0.130,-0.092,0.032,4995,8295,-886,720
C18,-1.148,0.096,0.153,0.007,0.059,0.084,-1266,-4303,-926,170
H19,3.633,-2.724,-0.408,0.055,0.104,0.056,-1225,-1542,895,89
H20,5.314,-2.707,-1.062,0.046,-0.062,-0.050,-1239,419,119,44
H21,3.961,-2.732,-2.288,0.027,0.010,-0.092,-48,383,2338,106
H22,3.840,1.352,-1.656,0.025,-0.084,0.110,6818,3073,-3260,223
H23,3.066,1.251,-0.125,-0.054,-0.033,0.040,-173,524,-2865,61
H24,1.458,1.605,-2.757,-0.044,-0.097,0.013,-904,123,-2223,1
H25,-0.397,3.449,0.206,-0.076,0.070,-0.111,-127,-1157,-5,35
H26,-2.377,2.849,1.547,-0.040,-0.010,0.020,86,-1448,-1210,7
H27,-4.150,1.127,2.358,-0.130,-0.129,-0.001,844,943,-409,115
H28,-1.979,-1.929,0.319,0.058,-0.024,0.058,-408,-1579,-137,-3
H29,-0.371,-0.285,-0.532,-0.021,0.022,0.037,-147,160,561,-14

Sum of the work: 5570 meV. Energy above the relaxed shape: 5768 meV

CO/C=C/C=C/C=C/[SiH3]

atom,x (Å),y (Å),z (Å),dx (Å),dy (Å),dz (Å),Fx (meV/Å),Fy (meV/Å),Fz (meV/Å),work (meV)
C1,-2.889,1.489,3.190,-0.052,0.007,-0.012,3396,-895,811,96
O2,-3.496,0.793,2.180,0.004,-0.026,0.041,-431,-634,-1893,31
C3,-2.701,0.365,1.142,0.008,0.012,-0.011,-1017,-60,1111,11
C4,-1.369,0.448,1.069,0.002,0.009,0.010,-161,-781,-1445,11
C5,-0.696,-0.154,-0.087,-0.026,-0.038,-0.013,2421,1342,1118,64
C6,0.674,-0.052,-0.280,0.007,0.016,-0.038,-1959,-218,941,26
C7,1.314,-0.654,-1.407,-0.024,-0.019,-0.015,2153,368,-146,28
C8,2.691,-0.592,-1.592,0.021,0.012,0.004,-2275,-986,-1019,32
Si9,3.471,-1.375,-3.093,-0.003,-0.031,-0.007,283,1285,270,21
H10,-3.605,1.787,3.886,0.006,-0.003,-0.010,-1248,540,904,9
H11,-2.135,0.816,3.740,0.003,0.007,0.040,-944,773,-605,11
H12,-2.292,2.338,2.838,0.007,-0.019,0.004,-319,61,-97,2
H13,-3.309,-0.153,0.406,-0.012,-0.017,0.019,185,161,72,2
H14,-0.796,0.940,1.814,-0.011,0.012,-0.010,466,283,453,3
H15,-1.250,-0.649,-0.835,0.020,-0.044,0.001,-805,-480,-626,-2
H16,1.275,0.427,0.501,-0.010,0.012,-0.006,-110,-90,-423,-1
H17,0.661,-1.141,-2.127,-0.036,-0.027,0.000,192,-18,-44,3
H18,3.269,-0.106,-0.846,-0.010,0.009,-0.008,422,425,592,3
H19,4.219,-0.345,-3.882,0.009,-0.021,-0.022,-157,-200,145,0
H20,2.452,-1.933,-3.950,0.027,0.004,-0.008,-487,-311,-276,6
H21,4.442,-2.371,-2.715,0.000,0.024,-0.008,394,-567,158,7

Sum of the work: 364 meV. Energy above the relaxed shape: 364 meV